**Enthalpies of isomers of C13H14N2O, computed (gas phase, 298.15 K, machine-learned potential, ±3 kJ/mol)**

isomer	relative enthalpy (kJ/mol)
CC(=O)Nc1ccc2cccc(CN)c2c1	0
CC(=O)Nc1ccc2c(C3CC3)c[nH]c2c1	86
CC(=O)Nc1c[nH]c2cc(C3CC3)ccc12	91
CC(=O)N/C=C/C=C/C=C/c1ccncc1	152
CC(C)/C(=N/c1cocn1)c1ccccc1	157
C=CCc1cc(-c2ccc(OC)cc2)n[nH]1	202